Conformers (calculated, gas phase, atoms numbered as in the SMILES, hydrogens last, ±0.4 kJ/mol)

O/N=C\O/N=C\CN[C@@]1(NB(O)O)CCCOCC1

conformer: shape, energy above the lowest (kJ/mol)
1: H20-O1-N2-C3 178°; N2-C3-O4-N5 -164°; C3-O4-N5-C6 170°; N5-C6-C7-N8 -118°; C6-C7-N8-C9 94°, 0.00
2: H20-O1-N2-C3 -180°; N2-C3-O4-N5 61°; C3-O4-N5-C6 -167°; N5-C6-C7-N8 -176°; C6-C7-N8-C9 -176°, 24.86
3: H20-O1-N2-C3 180°; N2-C3-O4-N5 -62°; C3-O4-N5-C6 168°; N5-C6-C7-N8 172°; C6-C7-N8-C9 179°, 33.80

C#Cc1cc(SC)ccn1

1: C4-C5-S6-C7 0°, 0.00
2: C4-C5-S6-C7 179°, 0.82

17
C#Cc1cc(SC)ccn1 conformer 1, 0.00 kJ/mol
C 1.65 -2.72 -2.02
C 0.88 -2.15 -1.29
C -0.01 -1.44 -0.42
C 0.22 -0.08 -0.18
C -0.64 0.61 0.66
S -0.50 2.30 1.07
C 0.95 2.81 0.14
C -1.71 -0.10 1.22
C -1.85 -1.44 0.92
N -1.03 -2.13 0.11
H 2.32 -3.24 -2.67
H 1.07 0.39 -0.66
H 1.84 2.26 0.46
H 0.80 2.68 -0.93
H 1.09 3.86 0.36
H -2.41 0.38 1.89
H -2.66 -2.01 1.35

17
C#Cc1cc(SC)ccn1 conformer 2, 0.82 kJ/mol
C -4.02 -0.92 -1.52
C -2.94 -0.85 -0.99
C -1.65 -0.73 -0.38
C -0.83 0.34 -0.71
C 0.42 0.46 -0.12
S 1.40 1.83 -0.58
C 2.88 1.61 0.43
C 0.80 -0.52 0.80
C -0.10 -1.56 1.06
N -1.30 -1.69 0.50
H -4.97 -0.99 -1.98
H -1.18 1.08 -1.43
H 2.64 1.63 1.49
H 3.40 0.69 0.17
H 3.52 2.46 0.20
H 1.75 -0.51 1.30
H 0.18 -2.33 1.77

CC(C)[C@@H]1CC[C@@H](F)[C@@H](C(F)(F)F)C1

1: C1-C2-C4-C5 -167°; C7-C9-C10-F11 53°; C2 on C4 equatorial; F8 on C7 equatorial; C10 on C9 axial, 0.00
2: C1-C2-C4-C5 178°; C7-C9-C10-F11 64°, 5.31
3: C1-C2-C4-C5 -178°; C7-C9-C10-F11 64°, 6.34
4: C1-C2-C4-C5 69°; C7-C9-C10-F11 -165°, 11.67

CC(C)[C@@H]1CC[C@@H](F)[C@H](C(F)(F)F)C1

1: C1-C2-C4-C5 -180°; C7-C9-C10-F11 -58°; C2 on C4 equatorial; F8 on C7 equatorial; C10 on C9 equatorial, 0.00
2: C1-C2-C4-C5 67°; C7-C9-C10-F11 -176°; C2 on C4 equatorial; F8 on C7 equatorial; C10 on C9 equatorial, 0.18
3: C1-C2-C4-C5 59°; C7-C9-C10-F11 -66°, 16.54
4: C1-C2-C4-C5 -71°; C7-C9-C10-F11 -67°, 16.63

CC(C)[C@@H]1CC[C@H](F)[C@@H](C(F)(F)F)C1

1: C1-C2-C4-C5 179°; C7-C9-C10-F11 -56°; C2 on C4 equatorial; F8 on C7 axial; C10 on C9 axial, 0.00
2: C1-C2-C4-C5 57°; C7-C9-C10-F11 63°; C2 on C4 equatorial; F8 on C7 axial; C10 on C9 axial, 0.74
3: C1-C2-C4-C5 69°; C7-C9-C10-F11 68°, 17.05
4: C1-C2-C4-C5 60°; C7-C9-C10-F11 58°, 19.58

NC[C@@H](CC1CC1)[N+](=O)[O-]

1: H11-N1-C2-C3 -75°; N1-C2-C3-C4 -48°; C2-C3-C4-C5 -68°; C3-C4-C5-C6 157°; C2-C3-N8-O9 -18°, 0.00
2: H11-N1-C2-C3 -55°; N1-C2-C3-C4 -174°; C2-C3-C4-C5 -66°; C3-C4-C5-C6 -148°; C2-C3-N8-O9 138°, 0.82
3: H11-N1-C2-C3 -164°; N1-C2-C3-C4 175°; C2-C3-C4-C5 59°; C3-C4-C5-C6 -161°; C2-C3-N8-O9 -19°, 0.95
4: H11-N1-C2-C3 -74°; N1-C2-C3-C4 -179°; C2-C3-C4-C5 180°; C3-C4-C5-C6 81°; C2-C3-N8-O9 124°, 2.07
5: H11-N1-C2-C3 -166°; N1-C2-C3-C4 65°; C2-C3-C4-C5 59°; C3-C4-C5-C6 -89°; C2-C3-N8-O9 156°, 4.98